Electron affinities of radicals, computed (isolated molecules, 298.15 K, from a machine-learned potential, ±3 kJ/mol)

| radical | anion | electron affinity (kJ/mol) |
| --- | --- | --- |
| CCOC(C)C1CCOC2=C1C(C)=C[N]2 | CCOC(C)C1CCOc2[n-]cc(C)c21 | 173 |